Bond lengths and angles of OC[C@]12CCCC[C@H]1CCCC[C@H]2OC[C@H]1O[C@H]2CCS[C@H]2CS1 (calculated, isolated molecules, atoms numbered as in the SMILES, hydrogens last)

| bond | length (Å) |
| --- | --- |
| O1-C2 | 1.411 |
| C2-C3 | 1.552 |
| C3-C4 | 1.535 |
| C4-C5 | 1.524 |
| C5-C6 | 1.523 |
| C6-C7 | 1.524 |
| C7-C8 | 1.540 |
| C8-C9 | 1.539 |
| C9-C10 | 1.530 |
| C10-C11 | 1.531 |
| C11-C12 | 1.527 |
| C12-C13 | 1.528 |
| C13-O14 | 1.432 |
| O14-C15 | 1.407 |
| C15-C16 | 1.514 |
| C16-O17 | 1.404 |
| O17-C18 | 1.420 |
| C18-C19 | 1.514 |
| C19-C20 | 1.525 |
| C20-S21 | 1.822 |
| S21-C22 | 1.824 |
| C22-C23 | 1.524 |
| C23-S24 | 1.804 |
| C8-C3 | 1.553 |
| S24-C16 | 1.810 |
| C13-C3 | 1.546 |
| C22-C18 | 1.532 |

| angle | value (degrees) |
| --- | --- |
| O1-C2-C3 | 115.7 |
| C2-C3-C4 | 110.3 |
| C2-C3-C8 | 106.8 |
| C2-C3-C13 | 106.4 |
| C4-C3-C8 | 110.8 |
| C4-C3-C13 | 111.3 |
| C8-C3-C13 | 111.1 |
| C3-C4-C5 | 112.6 |
| C4-C5-C6 | 110.1 |
| C5-C6-C7 | 110.2 |
| C6-C7-C8 | 113.2 |
| C7-C8-C9 | 109.5 |
| C7-C8-C3 | 111.2 |
| C9-C8-C3 | 116.0 |